Conformers, calculated (gas phase, atoms numbered as in the SMILES, hydrogens last, ±0.1 kcal/mol)

C[Si](C)(C)N[C@@](O)(Br)c1nc(/C=C(/C(N)=O)c2cc[nH]c2)ns1:

conformer,shape,energy above the lowest (kcal/mol)
1,C1-Si2-N5-C6 -167°; Si2-N5-C6-O7 -26°; N5-C6-O7-H34 -157°; N5-C6-C9-N10 144°; N10-C11-C12-C13 -16°; hydrogen bond O7-H···N10 2.08 Å,0.00
2,C1-Si2-N5-C6 47°; Si2-N5-C6-O7 37°; N5-C6-O7-H34 -153°; N5-C6-C9-N10 147°; N10-C11-C12-C13 -24°; hydrogen bond O7-H···N10 2.10 Å,0.59
3,C1-Si2-N5-C6 49°; Si2-N5-C6-O7 37°; N5-C6-O7-H34 -155°; N5-C6-C9-N10 151°; N10-C11-C12-C13 15°; hydrogen bond O7-H···N10 2.11 Å,1.46
4,C1-Si2-N5-C6 -165°; Si2-N5-C6-O7 -27°; N5-C6-O7-H34 -163°; N5-C6-C9-N10 153°; N10-C11-C12-C13 135°; hydrogen bond O7-H···N10 2.16 Å,1.69
5,C1-Si2-N5-C6 -65°; Si2-N5-C6-O7 163°; N5-C6-O7-H34 -85°; N5-C6-C9-N10 78°; N10-C11-C12-C13 13°; hydrogen bond O7-H···N10 2.29 Å,3.15

C[Si](C)(C)N[C@@](O)(Br)c1nc(/C=C(\C(N)=O)c2cc[nH]c2)ns1:

conformer,shape,energy above the lowest (kcal/mol)
1,C1-Si2-N5-C6 -91°; Si2-N5-C6-O7 -69°; N5-C6-O7-H34 -159°; N5-C6-C9-N10 157°; N10-C11-C12-C13 12°; hydrogen bond O7-H···N10 2.22 Å,0.00
2,C1-Si2-N5-C6 76°; Si2-N5-C6-O7 -29°; N5-C6-O7-H34 -161°; N5-C6-C9-N10 141°; N10-C11-C12-C13 -12°; hydrogen bond O7-H···N10 2.14 Å,0.46
3,C1-Si2-N5-C6 51°; Si2-N5-C6-O7 167°; N5-C6-O7-H34 148°; N5-C6-C9-N10 -55°; N10-C11-C12-C13 163°,0.87
4,C1-Si2-N5-C6 152°; Si2-N5-C6-O7 -70°; N5-C6-O7-H34 -158°; N5-C6-C9-N10 157°; N10-C11-C12-C13 9°; hydrogen bond O7-H···N10 2.21 Å,1.61
5,C1-Si2-N5-C6 33°; Si2-N5-C6-O7 -69°; N5-C6-O7-H34 -160°; N5-C6-C9-N10 154°; N10-C11-C12-C13 -178°; hydrogen bond O7-H···N10 2.23 Å,1.64